Computed electron affinities of radicals (isolated molecules, 298.15 K, machine-learned potential, ±0.02 eV)

radical	anion	electron affinity (eV)
CS(=O)(=O)COC(=O)[C](O)CN	CS(=O)(=O)COC(=O)[C-](O)CN	2.048
CS(=O)(=O)COC(=O)C(O)C[NH]	CS(=O)(=O)COC(=O)C(O)C[NH-]	2.155
CS(=O)(=O)COC(=O)[C](O)C(N)=O	CS(=O)(=O)COC(=O)[C-](O)C(N)=O	2.380
CS(=O)(=O)[CH]OC(=O)C(O)CN	CS(=O)(=O)[CH-]OC(=O)C(O)CN	2.390
CS(=O)(=O)[CH]OC(=O)C(O)C(N)=O	CS(=O)(=O)[CH-]OC(=O)C(O)C(N)=O	2.764
[CH2]S(=O)(=O)COC(=O)C(O)CN	[CH2-]S(=O)(=O)COC(=O)C(O)CN	2.811
CS(=O)(=O)COC(=O)C([O])CN	CS(=O)(=O)COC(=O)C([O-])CN	2.989
[CH2]S(=O)(=O)COC(=O)C(O)C(N)=O	[CH2-]S(=O)(=O)COC(=O)C(O)C(N)=O	3.010
CS(=O)(=O)COC(=O)C([O])C(N)=O	CS(=O)(=O)COC(=O)C([O-])C(N)=O	3.515
CS(=O)(=O)COC(=O)C(O)C([NH])=O	CS(=O)(=O)COC(=O)C(O)C([NH-])=O	4.083